Calculated enthalpies of isomers of C10H15F3O2S2 (isolated molecules, 298.15 K, ±1.1 kJ/mol)

isomer,ΔH relative to the lowest isomer listed (kJ/mol)
CC[C@H]1C[C@@]1(F)O[C@@H]1OCS[C@H](S)[C@H]1C(F)F,20.1
CC[C@H]1C[C@@]1(F)O[C@H]1OCS[C@H](S)[C@H]1C(F)F,11.7
CC[C@H]1C[C@]1(F)O[C@@H]1OCS[C@H](S)[C@@H]1C(F)F,5.7
CC[C@H]1C[C@@]1(F)O[C@@H]1OCS[C@H](S)[C@@H]1C(F)F,0.0